## Bond dissociation enthalpies (computed, gas phase, 298.15 K, ±2 kJ/mol)

### O=[N+]([O-])c1cocc1Cc1ccccc1

{"bond": "C-N", "radicals_formed": "O=[N+][O-] + [c]1cocc1Cc1ccccc1", "bond_dissociation_enthalpy_kj_per_mol": 328}
{"bond": "C-H", "radicals_formed": "O=[N+]([O-])c1cocc1[CH]c1ccccc1 + [H] (hydrogen atom)", "bond_dissociation_enthalpy_kj_per_mol": 352}
{"bond": "C-C", "radicals_formed": "[CH2]c1cocc1[N+](=O)[O-] + [c]1ccccc1 (phenyl radical)", "bond_dissociation_enthalpy_kj_per_mol": 389}
{"bond": "C-C", "radicals_formed": "O=[N+]([O-])c1[c]coc1 + [CH2]c1ccccc1 (benzyl radical)", "bond_dissociation_enthalpy_kj_per_mol": 425}
{"bond": "C-H", "radicals_formed": "O=[N+]([O-])c1cocc1Cc1c[c]ccc1 + [H] (hydrogen atom)", "bond_dissociation_enthalpy_kj_per_mol": 472}
{"bond": "C-H", "radicals_formed": "O=[N+]([O-])c1cocc1Cc1[c]cccc1 + [H] (hydrogen atom)", "bond_dissociation_enthalpy_kj_per_mol": 472}
{"bond": "C-H", "radicals_formed": "O=[N+]([O-])c1cocc1Cc1cc[c]cc1 + [H] (hydrogen atom)", "bond_dissociation_enthalpy_kj_per_mol": 473}
{"bond": "C-H", "radicals_formed": "O=[N+]([O-])c1co[c]c1Cc1ccccc1 + [H] (hydrogen atom)", "bond_dissociation_enthalpy_kj_per_mol": 508}
{"bond": "C-H", "radicals_formed": "O=[N+]([O-])c1[c]occ1Cc1ccccc1 + [H] (hydrogen atom)", "bond_dissociation_enthalpy_kj_per_mol": 509}

### O=[N+]([O-])c1cocc1[N+](=O)[O-]

{"bond": "C-N", "radicals_formed": "O=[N+][O-] + O=[N+]([O-])c1[c]coc1", "bond_dissociation_enthalpy_kj_per_mol": 292}
{"bond": "C-H", "radicals_formed": "O=[N+]([O-])c1[c]occ1[N+](=O)[O-] + [H] (hydrogen atom)", "bond_dissociation_enthalpy_kj_per_mol": 515}

### OCc1cocc1Br

{"bond": "C-O", "radicals_formed": "[OH] (hydroxyl radical) + [CH2]c1cocc1Br", "bond_dissociation_enthalpy_kj_per_mol": 345}
{"bond": "C-H", "radicals_formed": "O[CH]c1cocc1Br + [H] (hydrogen atom)", "bond_dissociation_enthalpy_kj_per_mol": 357}
{"bond": "C-Br", "radicals_formed": "OCc1[c]coc1 + [Br] (bromine atom)", "bond_dissociation_enthalpy_kj_per_mol": 365}
{"bond": "O-H", "radicals_formed": "[O]Cc1cocc1Br + [H] (hydrogen atom)", "bond_dissociation_enthalpy_kj_per_mol": 443}
{"bond": "C-C", "radicals_formed": "[CH2]O + Brc1[c]coc1", "bond_dissociation_enthalpy_kj_per_mol": 453}
{"bond": "C-H", "radicals_formed": "OCc1[c]occ1Br + [H] (hydrogen atom)", "bond_dissociation_enthalpy_kj_per_mol": 503}
{"bond": "C-H", "radicals_formed": "OCc1co[c]c1Br + [H] (hydrogen atom)", "bond_dissociation_enthalpy_kj_per_mol": 508}

### OCc1cocc1F

{"bond": "C-O", "radicals_formed": "[OH] (hydroxyl radical) + [CH2]c1cocc1F", "bond_dissociation_enthalpy_kj_per_mol": 342}
{"bond": "C-H", "radicals_formed": "O[CH]c1cocc1F + [H] (hydrogen atom)", "bond_dissociation_enthalpy_kj_per_mol": 355}
{"bond": "O-H", "radicals_formed": "[O]Cc1cocc1F + [H] (hydrogen atom)", "bond_dissociation_enthalpy_kj_per_mol": 441}
{"bond": "C-C", "radicals_formed": "[CH2]O + Fc1[c]coc1", "bond_dissociation_enthalpy_kj_per_mol": 449}
{"bond": "C-H", "radicals_formed": "OCc1[c]occ1F + [H] (hydrogen atom)", "bond_dissociation_enthalpy_kj_per_mol": 501}
{"bond": "C-H", "radicals_formed": "OCc1co[c]c1F + [H] (hydrogen atom)", "bond_dissociation_enthalpy_kj_per_mol": 510}
{"bond": "C-F", "radicals_formed": "OCc1[c]coc1 + [F] (fluorine atom)", "bond_dissociation_enthalpy_kj_per_mol": 531}

### OCc1cocc1S

{"bond": "S-H", "radicals_formed": "OCc1cocc1[S] + [H] (hydrogen atom)", "bond_dissociation_enthalpy_kj_per_mol": 324}
{"bond": "C-O", "radicals_formed": "[OH] (hydroxyl radical) + [CH2]c1cocc1S", "bond_dissociation_enthalpy_kj_per_mol": 347}
{"bond": "C-H", "radicals_formed": "O[CH]c1cocc1S + [H] (hydrogen atom)", "bond_dissociation_enthalpy_kj_per_mol": 359}
{"bond": "C-S", "radicals_formed": "OCc1[c]coc1 + [SH] (sulfanyl radical)", "bond_dissociation_enthalpy_kj_per_mol": 400}
{"bond": "O-H", "radicals_formed": "[O]Cc1cocc1S + [H] (hydrogen atom)", "bond_dissociation_enthalpy_kj_per_mol": 445}
{"bond": "C-C", "radicals_formed": "[CH2]O + Sc1[c]coc1", "bond_dissociation_enthalpy_kj_per_mol": 454}
{"bond": "C-H", "radicals_formed": "OCc1[c]occ1S + [H] (hydrogen atom)", "bond_dissociation_enthalpy_kj_per_mol": 500}
{"bond": "C-H", "radicals_formed": "OCc1co[c]c1S + [H] (hydrogen atom)", "bond_dissociation_enthalpy_kj_per_mol": 505}

### Oc1cocc1Cc1ccccc1

{"bond": "O-H", "radicals_formed": "[O]c1cocc1Cc1ccccc1 + [H] (hydrogen atom)", "bond_dissociation_enthalpy_kj_per_mol": 338}
{"bond": "C-H", "radicals_formed": "Oc1cocc1[CH]c1ccccc1 + [H] (hydrogen atom)", "bond_dissociation_enthalpy_kj_per_mol": 351}
{"bond": "C-C", "radicals_formed": "[CH2]c1cocc1O + [c]1ccccc1 (phenyl radical)", "bond_dissociation_enthalpy_kj_per_mol": 389}
{"bond": "C-C", "radicals_formed": "Oc1[c]coc1 + [CH2]c1ccccc1 (benzyl radical)", "bond_dissociation_enthalpy_kj_per_mol": 419}
{"bond": "C-H", "radicals_formed": "Oc1cocc1Cc1c[c]ccc1 + [H] (hydrogen atom)", "bond_dissociation_enthalpy_kj_per_mol": 471}
{"bond": "C-H", "radicals_formed": "Oc1cocc1Cc1[c]cccc1 + [H] (hydrogen atom)", "bond_dissociation_enthalpy_kj_per_mol": 472}
{"bond": "C-H", "radicals_formed": "Oc1cocc1Cc1cc[c]cc1 + [H] (hydrogen atom)", "bond_dissociation_enthalpy_kj_per_mol": 473}
{"bond": "C-O", "radicals_formed": "[OH] (hydroxyl radical) + [c]1cocc1Cc1ccccc1", "bond_dissociation_enthalpy_kj_per_mol": 479}
{"bond": "C-H", "radicals_formed": "Oc1co[c]c1Cc1ccccc1 + [H] (hydrogen atom)", "bond_dissociation_enthalpy_kj_per_mol": 499}
{"bond": "C-H", "radicals_formed": "Oc1[c]occ1Cc1ccccc1 + [H] (hydrogen atom)", "bond_dissociation_enthalpy_kj_per_mol": 507}